Effects of one substituent (calculated, gas phase, 298.15 K, from a machine-learned potential, ±2 kJ/mol)

Bond dissociation enthalpy:

substituent,molecule,product,bond dissociation enthalpy (kJ/mol)
fluoro,CN(C)C(O)C(=O)OCF,CN(C)C([O])C(=O)OCF + [H],461.3
phenyl,CN(C)C(O)C(=O)OCc1ccccc1,CN(C)C([O])C(=O)OCc1ccccc1 + [H],468.0
nitro,CN(C)C(O)C(=O)OC[N+](=O)[O-],CN(C)C([O])C(=O)OC[N+](=O)[O-] + [H],457.0
tert-butyl,CN(C)C(O)C(=O)OCC(C)(C)C,CN(C)C([O])C(=O)OCC(C)(C)C + [H],462.8
H,COC(=O)C(O)N(C)C,COC(=O)C([O])N(C)C + [H],462.4
chloro,CN(C)C(O)C(=O)OCCl,CN(C)C([O])C(=O)OCCl + [H],461.4
aminomethyl,CN(C)C(O)C(=O)OCCN,CN(C)C([O])C(=O)OCCN + [H],464.8
bromo,CN(C)C(O)C(=O)OCBr,CN(C)C([O])C(=O)OCBr + [H],467.5

substituent,molecule,product,bond dissociation enthalpy (kJ/mol)
carboxy,O=C(O)c1cc2cccc(C3CC3)c2[nH]1,O=C(O)c1cc2[c]ccc(C3CC3)c2[nH]1 + [H],474.9
trifluoromethyl,FC(F)(F)c1cc2cccc(C3CC3)c2[nH]1,FC(F)(F)c1cc2[c]ccc(C3CC3)c2[nH]1 + [H],475.2
amino,Nc1cc2cccc(C3CC3)c2[nH]1,Nc1cc2[c]ccc(C3CC3)c2[nH]1 + [H],473.1
chloro,Clc1cc2cccc(C3CC3)c2[nH]1,Clc1cc2[c]ccc(C3CC3)c2[nH]1 + [H],474.6
vinyl,C=Cc1cc2cccc(C3CC3)c2[nH]1,C=Cc1cc2[c]ccc(C3CC3)c2[nH]1 + [H],473.8
methoxy,COc1cc2cccc(C3CC3)c2[nH]1,COc1cc2[c]ccc(C3CC3)c2[nH]1 + [H],473.4
hydroxymethyl,OCc1cc2cccc(C3CC3)c2[nH]1,OCc1cc2[c]ccc(C3CC3)c2[nH]1 + [H],473.4
methoxycarbonyl,COC(=O)c1cc2cccc(C3CC3)c2[nH]1,COC(=O)c1cc2[c]ccc(C3CC3)c2[nH]1 + [H],474.7

Proton affinity:

substituent,molecule,product,proton affinity (kJ/mol)
methylthio,CSCC(N)CCO,CSCC([NH3+])CCO,970.7
ethynyl,C#CCC(N)CCO,C#CCC([NH3+])CCO,962.2
carbamoyl,NC(=O)CC(N)CCO,NC(=O)CC([NH3+])CCO,993.9
hydroxymethyl,NC(CCO)CCO,[NH3+]C(CCO)CCO,997.0
ethyl,CCCC(N)CCO,CCCC([NH3+])CCO,974.6
acetamido,CC(=O)NCC(N)CCO,CC(=O)NCC([NH3+])CCO,1004.6
methylsulfonyl,CS(=O)(=O)CC(N)CCO,CS(=O)(=O)CC([NH3+])CCO,965.9
cyclopropyl,NC(CCO)CC1CC1,[NH3+]C(CCO)CC1CC1,969.5